Electron affinities of radicals, calculated (isolated molecules, 298.15 K, from a machine-learned potential, ±0.02 eV)

radical	anion	electron affinity (eV)
C=CC(F)OC(=O)[CH]C(F)F	C=CC(F)OC(=O)[CH-]C(F)F	2.931
[C]#CC1CCCC(C)O1	[C-]#CC1CCCC(C)O1	3.151
[CH2]C(=O)NCOC(=O)C(N)N	[CH2-]C(=O)NCOC(=O)C(N)N	1.947
CC(=O)[N]COC(=O)C(N)N	CC(=O)[N-]COC(=O)C(N)N	3.415
CC(=O)NCOC(=O)[C](N)N	CC(=O)NCOC(=O)[C-](N)N	1.137
CC(=O)NCOC(=O)C([NH])N	CC(=O)NCOC(=O)C([NH-])N	2.167